**Tautomers (calculated, gas phase, 298.15 K, from a machine-learned potential, ±1.8 kJ/mol)**

tautomer A: tautomer B; ΔH (A to B) (kJ/mol); ΔG (A to B) (kJ/mol)
- CC(=O)C1CCC1[Si](C)(C)C: CC(O)=C1CCC1[Si](C)(C)C; 40; 44
- CC(=O)C1CCC1[Si](C)(C)C: C=C(O)C1CCC1[Si](C)(C)C; 48; 51
- CC(=O)CC1CCC1 ((2-oxopropyl)cyclobutane): C=C(O)CC1CCC1; 48; 51
- CC(=O)CC1CCC1 ((2-oxopropyl)cyclobutane): CC(O)=CC1CCC1; 45; 47
- CC(=O)CC1CCC1S(C)=O: CC(O)=CC1CCC1S(C)=O; 22; 25
- CC(=O)CC1CCC1S(C)=O: C=C(O)CC1CCC1S(C)=O; 37; 41
- CC(=O)NC1CCC1 (acetamidocyclobutane): C=C(O)NC1CCC1; 101; 105
- CC(=O)NC1CCC1 (acetamidocyclobutane): CC(O)=NC1CCC1; 54; 55